Computed geometry (isolated molecules, Å, at the energy minimum)

45
C17H21N5O2
H 2.048 3.627 -1.361
H -3.132 -2.117 1.870
H 3.326 2.903 0.492
H -2.400 1.438 -0.393
C 0.163 -1.859 -2.003
H 1.300 0.191 2.391
H -4.678 1.325 -1.323
H -0.764 -2.147 -2.489
O -0.809 -1.287 1.959
O -0.142 -0.754 -1.169
N 4.336 -3.257 0.170
H 2.868 -3.253 1.620
H -0.177 2.977 -0.957
C 0.994 -0.184 -0.555
N 3.500 -1.580 -0.965
N 4.494 -2.510 -0.855
H -5.437 -2.230 0.942
H 0.909 -1.587 -2.752
H -1.097 1.827 1.364
C 1.418 1.897 0.943
H 2.475 2.091 -2.082
H 0.123 1.674 -2.113
H 3.258 1.214 -0.014
C -4.773 -1.428 0.654
C -3.489 -1.368 1.178
C -1.259 -0.304 1.390
C 0.828 1.136 2.156
H 0.540 -2.704 -1.424
C 2.670 2.121 0.118
H -6.202 -0.503 -0.655
C 2.703 -1.794 0.065
C -4.348 0.577 -0.618
N 1.596 -1.086 0.401
H 1.765 0.003 -1.306
C 1.975 2.549 -1.230
N 3.197 -2.822 0.776
C -2.632 -0.328 0.817
H 0.693 1.715 3.067
C -3.067 0.645 -0.085
C -5.203 -0.455 -0.245
H 0.961 2.891 1.029
C 0.456 2.117 -1.176
C 0.487 1.152 0.004
C -0.445 0.959 1.264
H 0.973 -1.469 1.099
SMILES: CO[C@H](Nc1nnn[nH]1)[C@]12CCC[C@@H]1C[C@@H]2C(=O)c1ccccc1

19
C5H8FNO4
C -1.139 0.448 -2.104
C -0.270 -0.288 -1.107
O 0.476 -1.272 1.369
O -1.225 -0.222 -3.263
C 0.329 0.166 3.568
H 0.187 0.963 4.288
H -0.713 -1.272 -0.930
H -1.771 0.312 -3.853
H 1.367 -0.155 3.552
F 1.648 0.687 -2.098
C 1.118 -0.522 -1.681
N -0.249 0.472 0.110
C 0.093 -0.126 1.273
H -0.304 -0.684 3.808
H 1.761 -0.937 -0.909
O -0.041 0.725 2.305
H 1.069 -1.186 -2.541
O -1.685 1.497 -1.895
H -0.652 1.394 0.109
SMILES: COC(=O)N[C@H](CF)C(=O)O

36
C11H14N6O4S
O -1.147 -0.009 3.381
C 1.840 1.487 -1.183
H 2.896 1.240 -1.182
N 2.190 -3.122 2.579
C -2.955 0.716 -0.412
O 3.398 -0.734 4.099
C -0.080 0.232 2.875
H -3.294 -0.543 -3.350
C -2.434 0.519 -1.686
N 0.146 0.713 1.627
C -2.145 0.788 0.715
H 0.596 -0.162 -3.124
C 2.224 -1.900 2.102
O 2.921 0.524 2.000
H -2.564 0.928 1.698
C -3.344 0.439 -2.878
H 0.927 -0.400 4.527
O 1.137 0.295 -0.813
H 1.530 1.814 -2.174
H -0.522 1.005 -3.840
C -0.239 0.467 -0.718
H -4.025 0.815 -0.293
H -3.074 1.175 -3.636
N 1.845 -3.900 1.523
C -0.449 0.123 -3.201
C -1.045 0.383 -1.848
C -0.772 0.664 0.561
N 1.670 -3.186 0.456
H -0.982 -0.682 -3.704
S 2.564 -0.429 3.002
N 1.117 0.017 3.625
H 1.109 0.885 1.380
H 1.647 2.283 -0.462
H 1.784 -1.146 0.139
N 1.907 -1.918 0.799
H -4.376 0.618 -2.584
SMILES: COc1c(NC(=O)NS(=O)(=O)c2nnn[nH]2)ccc(C)c1C

33
C11H20OS
C 0.112 0.230 -2.225
H 1.591 -1.890 -1.563
H -1.870 -0.489 -2.604
C -2.038 1.458 -0.512
H 0.656 1.178 -2.218
H -2.396 0.473 -0.193
H -1.510 0.271 1.738
C 0.321 0.245 2.855
H -1.630 2.534 -2.290
C 2.000 -1.835 0.522
H -3.108 1.582 -2.359
H 0.621 -0.418 -2.942
S 2.754 -0.772 1.794
H -0.323 0.182 3.736
O -0.734 1.714 -0.016
H 1.128 -1.718 3.253
C 0.221 -0.427 -0.844
C -2.068 1.570 -2.023
C 1.489 -0.701 3.087
C -1.316 0.448 -2.723
H -1.290 0.655 -3.794
H -2.695 2.206 -0.066
H 1.181 -2.390 0.978
H -0.565 -1.191 -0.772
C 0.050 0.571 0.314
H 2.042 -0.409 3.981
H 2.357 -0.410 -1.031
H 1.030 1.005 0.518
H 0.679 1.275 2.799
H -0.557 -1.167 1.491
H 2.774 -2.562 0.277
C -0.488 -0.083 1.603
C 1.581 -1.136 -0.771
SMILES: C1CC[C@H]2CCSCCC[C@@H]2OC1

23
C6H12BNO3
O 1.009 -1.166 -0.702
O -0.471 -3.154 -1.913
C -0.159 1.360 -0.024
H -0.691 0.550 -1.821
H 1.873 1.797 0.631
H -0.647 -1.176 0.509
C -0.106 1.446 2.514
B -1.138 -2.069 -1.462
C 1.714 -0.309 0.187
H -1.842 1.303 1.362
H 2.774 -0.488 0.020
C -0.759 1.359 1.356
H 1.471 -0.587 1.218
H -2.772 -1.078 -1.445
C 1.357 1.146 -0.076
H 0.451 -3.097 -1.647
H -0.645 1.471 3.449
H 1.707 1.411 -1.076
N -0.856 0.351 -0.841
H -0.394 2.331 -0.469
H 0.972 1.499 2.569
O -2.444 -1.911 -1.792
C -0.403 -0.991 -0.549
SMILES: C=C[C@H]1CCO[C@H](B(O)O)N1